# Isomers of C9H12N6O4 (computed, gas phase, 298.15 K, from a machine-learned potential, ±0.04 eV)

{"isomer": "Cc1nnc(C(=O)Oc2c(CN)nnn2CCO)o1", "relative_enthalpy_ev": 0.000}
{"isomer": "COC(=O)c1cnnn1[C@](O)(c1nnno1)C(C)C", "relative_enthalpy_ev": 0.787}
{"isomer": "CC(=O)c1nnc(NO)cc1N(C)/C=N\\OC(N)=O", "relative_enthalpy_ev": 1.473}
{"isomer": "C[C@H](NO)Oc1nnc2n[nH]nc2c1C(=O)CCO", "relative_enthalpy_ev": 1.907}
{"isomer": "O=C(c1nnno1)[C@]12CN[C@@H]([N+](=O)[O-])C[C@H]1CCN2", "relative_enthalpy_ev": 3.020}